Computed isomers of C5H10Cl2O (gas phase, 298.15 K, machine-learned potential, ±1.5 kJ/mol)

isomer: relative enthalpy (kJ/mol)
COCCCC(Cl)Cl: 51
COCC[C@@H](Cl)CCl: 38
COC[C@@H](Cl)CCCl: 38
OCCC[C@@H](Cl)CCl: 2
OC[C@@H](CCl)CCCl: 0